Computed conformers (isolated molecules, atoms numbered as in the SMILES, hydrogens last, machine-learned potential, ±0.4 kJ/mol):

CS(=O)(=O)[C@@H]1C[C@H]2OCN[C@@]2(/N=C/c2ccnc(S)c2)C1:

conformer,shape,energy above the lowest (kJ/mol)
1,C1-S2-C5-C6 -180°; N10-C11-N12-C13 9°; N12-C13-C14-C15 -1°; N17-C18-S19-H35 0°,0.00
2,C1-S2-C5-C6 -179°; N10-C11-N12-C13 10°; N12-C13-C14-C15 -179°; N17-C18-S19-H35 0°,1.00
3,C1-S2-C5-C6 60°; N10-C11-N12-C13 10°; N12-C13-C14-C15 -178°; N17-C18-S19-H35 1°,2.96
4,C1-S2-C5-C6 -176°; N10-C11-N12-C13 160°; N12-C13-C14-C15 -177°; N17-C18-S19-H35 0°,8.37
5,C1-S2-C5-C6 -64°; N10-C11-N12-C13 24°; N12-C13-C14-C15 -2°; N17-C18-S19-H35 0°,12.75

CCC#CCCF:

conformer,shape,energy above the lowest (kJ/mol)
1,C4-C5-C6-F7 180°,0.00
2,C4-C5-C6-F7 -180°,0.08
3,C4-C5-C6-F7 -66°,3.77
4,C4-C5-C6-F7 67°,4.04
5,C4-C5-C6-F7 -66°,4.07

O=[N+]([O-])[C@@H](O)CCF:

conformer,shape,energy above the lowest (kJ/mol)
1,O1-N2-C4-O5 158°; N2-C4-O5-H10 75°; N2-C4-C6-C7 -59°; C4-C6-C7-F8 -60°,0.00
2,O1-N2-C4-O5 -26°; N2-C4-O5-H10 36°; N2-C4-C6-C7 176°; C4-C6-C7-F8 -63°; hydrogen bond O5-H···O1 2.09 Å,0.97
3,O1-N2-C4-O5 20°; N2-C4-O5-H10 -38°; N2-C4-C6-C7 177°; C4-C6-C7-F8 -62°,1.17
4,O1-N2-C4-O5 -37°; N2-C4-O5-H10 50°; N2-C4-C6-C7 67°; C4-C6-C7-F8 62°,3.89
5,O1-N2-C4-O5 157°; N2-C4-O5-H10 39°; N2-C4-C6-C7 177°; C4-C6-C7-F8 -179°,6.52

Cc1ccc(C[C@@](N)(C#N)C(C)(C)C)cc1:

conformer,shape,energy above the lowest (kJ/mol)
1,C4-C5-C6-C7 95°; C5-C6-C7-N8 -57°; C6-C7-N8-H24 169°; C6-C7-C11-C12 176°,0.00
2,C4-C5-C6-C7 95°; C5-C6-C7-N8 -48°; C6-C7-N8-H24 -54°; C6-C7-C11-C12 -170°,9.52
3,C4-C5-C6-C7 68°; C5-C6-C7-N8 179°; C6-C7-N8-H24 50°; C6-C7-C11-C12 49°,10.79
4,C4-C5-C6-C7 118°; C5-C6-C7-N8 68°; C6-C7-N8-H24 173°; C6-C7-C11-C12 -171°,17.02
5,C4-C5-C6-C7 -92°; C5-C6-C7-N8 -67°; C6-C7-N8-H24 -71°; C6-C7-C11-C12 -66°,18.20

O=C(O)c1ccccc1-c1ccccc1:

conformer,shape,energy above the lowest (kJ/mol)
1,O1-C2-O3-H16 3°; O1-C2-C4-C5 35°; C8-C9-C10-C11 -123°,0.00
2,O1-C2-O3-H16 -2°; O1-C2-C4-C5 146°; C8-C9-C10-C11 122°,0.85
3,O1-C2-O3-H16 176°; O1-C2-C4-C5 29°; C8-C9-C10-C11 56°,8.94

COc1ccc(C(O)(O)CN(C)C)cc1:

conformer,shape,energy above the lowest (kJ/mol)
1,C1-O2-C3-C4 -1°; C5-C6-C7-O8 -145°; C6-C7-O8-H21 66°; C6-C7-O9-H22 156°; C6-C7-C10-N11 -164°; hydrogen bond O9-H···N11 2.05 Å,0.00
2,C1-O2-C3-C4 -179°; C5-C6-C7-O8 148°; C6-C7-O8-H21 -66°; C6-C7-O9-H22 -156°; C6-C7-C10-N11 164°; hydrogen bond O9-H···N11 2.06 Å,0.13
3,C1-O2-C3-C4 180°; C5-C6-C7-O8 -175°; C6-C7-O8-H21 -114°; C6-C7-O9-H22 -50°; C6-C7-C10-N11 90°; hydrogen bond O8-H···N11 1.97 Å,10.66